Computed conformers (isolated molecules, atoms numbered as in the SMILES, hydrogens last, ±0.4 kJ/mol):

**O=C(O)C[C@@H](F)Cl**

{"conformer": "1", "shape": "O1-C2-O3-H8 1°; O1-C2-C4-C5 26°; C2-C4-C5-F6 69°", "relative_energy_kj_per_mol": 0.0}
{"conformer": "2", "shape": "O1-C2-O3-H8 -1°; O1-C2-C4-C5 -25°; C2-C4-C5-F6 168°", "relative_energy_kj_per_mol": 0.4}
{"conformer": "3", "shape": "O1-C2-O3-H8 1°; O1-C2-C4-C5 -137°; C2-C4-C5-F6 60°", "relative_energy_kj_per_mol": 2.8}
{"conformer": "4", "shape": "O1-C2-O3-H8 -2°; O1-C2-C4-C5 135°; C2-C4-C5-F6 178°", "relative_energy_kj_per_mol": 2.9}
{"conformer": "5", "shape": "O1-C2-O3-H8 2°; O1-C2-C4-C5 -122°; C2-C4-C5-F6 -72°", "relative_energy_kj_per_mol": 11.1}

11
O=C(O)C[C@@H](F)Cl conformer 1, 0.0 kJ/mol
O 0.645 0.304 1.754
C 0.681 -0.441 0.812
O 1.556 -1.455 0.703
C -0.259 -0.393 -0.365
C -0.798 1.000 -0.557
F 0.210 1.817 -0.978
Cl -2.073 0.999 -1.789
H 2.094 -1.443 1.505
H -1.081 -1.080 -0.163
H 0.242 -0.727 -1.271
H -1.218 1.420 0.350

11
O=C(O)C[C@@H](F)Cl conformer 2, 0.4 kJ/mol
O -1.550 0.165 -1.025
C -0.394 0.481 -0.936
O 0.173 1.435 -1.694
C 0.608 -0.156 -0.012
C -0.063 -0.792 1.179
F 0.847 -1.568 1.836
Cl -0.659 0.447 2.298
H -0.518 1.764 -2.284
H 1.352 0.568 0.308
H 1.119 -0.941 -0.574
H -0.915 -1.404 0.903

11
O=C(O)C[C@@H](F)Cl conformer 3, 2.8 kJ/mol
O 1.906 -1.208 0.610
C 1.162 -0.451 0.051
O 1.294 -0.107 -1.246
C -0.001 0.258 0.698
C -1.234 0.249 -0.171
F -1.609 -1.042 -0.407
Cl -2.565 1.086 0.646
H 2.055 -0.595 -1.585
H -0.212 -0.222 1.649
H 0.290 1.292 0.883
H -1.086 0.738 -1.128

11
O=C(O)C[C@@H](F)Cl conformer 4, 2.9 kJ/mol
O 1.070 1.039 1.756
C 0.796 0.257 0.890
O 1.726 -0.416 0.179
C -0.597 -0.131 0.474
C -0.785 -0.151 -1.024
F -2.055 -0.565 -1.300
Cl -0.555 1.469 -1.708
H 2.586 -0.114 0.496
H -0.796 -1.139 0.843
H -1.302 0.559 0.927
H -0.088 -0.808 -1.533

**O=C(O)C[C@@H](F)S**

{"conformer": "1", "shape": "O1-C2-O3-H8 0°; O1-C2-C4-C5 27°; C2-C4-C5-F6 67°; C4-C5-S7-H12 -47°", "relative_energy_kj_per_mol": 0.0}
{"conformer": "2", "shape": "O1-C2-O3-H8 0°; O1-C2-C4-C5 -30°; C2-C4-C5-F6 165°; C4-C5-S7-H12 -52°", "relative_energy_kj_per_mol": 0.7}
{"conformer": "3", "shape": "O1-C2-O3-H8 -1°; O1-C2-C4-C5 -27°; C2-C4-C5-F6 160°; C4-C5-S7-H12 161°", "relative_energy_kj_per_mol": 1.1}
{"conformer": "4", "shape": "O1-C2-O3-H8 1°; O1-C2-C4-C5 -132°; C2-C4-C5-F6 57°; C4-C5-S7-H12 -47°", "relative_energy_kj_per_mol": 2.0}
{"conformer": "5", "shape": "O1-C2-O3-H8 1°; O1-C2-C4-C5 -133°; C2-C4-C5-F6 56°; C4-C5-S7-H12 168°", "relative_energy_kj_per_mol": 2.7}

12
O=C(O)C[C@@H](F)S conformer 1, 0.0 kJ/mol
O 1.453 0.913 1.277
C 1.318 0.052 0.451
O 2.351 -0.606 -0.105
C -0.004 -0.463 -0.058
C -1.082 0.587 0.064
F -0.765 1.619 -0.803
S -2.733 -0.039 -0.261
H 3.153 -0.247 0.298
H 0.096 -0.786 -1.093
H -0.268 -1.336 0.540
H -1.107 1.004 1.069
H -2.412 -0.700 -1.379

12
O=C(O)C[C@@H](F)S conformer 2, 0.7 kJ/mol
O -0.382 -1.985 -0.092
C -0.723 -0.919 -0.529
O -1.931 -0.699 -1.076
C 0.142 0.312 -0.579
C 1.148 0.325 0.552
F 2.104 1.281 0.253
S 0.422 0.628 2.167
H -2.405 -1.540 -1.037
H 0.685 0.289 -1.526
H -0.474 1.208 -0.571
H 1.645 -0.639 0.634
H -0.232 1.739 1.804

12
O=C(O)C[C@@H](F)S conformer 3, 1.1 kJ/mol
O -1.311 -0.112 -1.436
C -0.122 -0.225 -1.296
O 0.751 -0.134 -2.315
C 0.574 -0.526 0.004
C -0.227 -0.034 1.191
F 0.208 -0.712 2.318
S 0.011 1.738 1.378
H 0.226 0.021 -3.111
H 0.668 -1.610 0.082
H 1.580 -0.110 -0.002
H -1.283 -0.250 1.061
H -1.075 1.954 2.125

12
O=C(O)C[C@@H](F)S conformer 4, 2.0 kJ/mol
O -2.229 0.786 -0.772
C -1.042 0.821 -0.599
O -0.342 1.972 -0.519
C -0.145 -0.384 -0.477
C 0.796 -0.287 0.705
F 0.029 -0.105 1.845
S 1.876 -1.709 0.874
H -0.984 2.688 -0.604
H 0.446 -0.466 -1.390
H -0.778 -1.263 -0.387
H 1.454 0.576 0.618
H 0.919 -2.629 0.707

**O=C(O)CC[C@@H](F)Br**

{"conformer": "1", "shape": "O1-C2-O3-H9 0°; O1-C2-C4-C5 0°; C2-C4-C5-C6 -65°; C4-C5-C6-F7 179°", "relative_energy_kj_per_mol": 0.0}
{"conformer": "2", "shape": "O1-C2-O3-H9 0°; O1-C2-C4-C5 0°; C2-C4-C5-C6 69°; C4-C5-C6-F7 59°", "relative_energy_kj_per_mol": 0.6}
{"conformer": "3", "shape": "O1-C2-O3-H9 1°; O1-C2-C4-C5 7°; C2-C4-C5-C6 -179°; C4-C5-C6-F7 -57°", "relative_energy_kj_per_mol": 2.6}
{"conformer": "4", "shape": "O1-C2-O3-H9 0°; O1-C2-C4-C5 -4°; C2-C4-C5-C6 179°; C4-C5-C6-F7 60°", "relative_energy_kj_per_mol": 5.1}
{"conformer": "5", "shape": "O1-C2-O3-H9 0°; O1-C2-C4-C5 29°; C2-C4-C5-C6 82°; C4-C5-C6-F7 -51°", "relative_energy_kj_per_mol": 6.9}

14
O=C(O)CC[C@@H](F)Br conformer 1, 0.0 kJ/mol
O 0.246 -1.918 0.367
C 1.068 -1.077 0.103
O 2.324 -1.380 -0.271
C 0.850 0.409 0.149
C -0.553 0.794 0.583
C -1.644 0.378 -0.371
F -2.848 0.769 0.134
Br -1.428 1.220 -2.116
H 2.385 -2.343 -0.274
H 1.585 0.824 0.839
H 1.091 0.817 -0.833
H -0.614 1.874 0.714
H -0.789 0.322 1.538
H -1.674 -0.688 -0.562

14
O=C(O)CC[C@@H](F)Br conformer 2, 0.6 kJ/mol
O -1.471 0.442 -1.241
C -0.383 -0.005 -1.495
O -0.077 -0.545 -2.689
C 0.794 -0.034 -0.559
C 0.484 0.577 0.800
C -0.472 -0.271 1.600
F 0.063 -1.516 1.794
Br -0.795 0.531 3.336
H -0.875 -0.486 -3.230
H 1.129 -1.067 -0.465
H 1.607 0.507 -1.042
H 0.040 1.564 0.679
H 1.404 0.686 1.373
H -1.446 -0.383 1.137

14
O=C(O)CC[C@@H](F)Br conformer 3, 2.6 kJ/mol
O -0.496 -1.027 2.156
C -0.151 -1.436 1.078
O 0.067 -2.742 0.830
C 0.078 -0.597 -0.146
C -0.023 0.883 0.171
C 0.179 1.766 -1.031
F 1.391 1.513 -1.609
Br -1.202 1.498 -2.378
H -0.118 -3.210 1.653
H 1.051 -0.852 -0.563
H -0.663 -0.892 -0.890
H 0.742 1.158 0.899
H -0.988 1.115 0.619
H 0.132 2.823 -0.790

14
O=C(O)CC[C@@H](F)Br conformer 4, 5.1 kJ/mol
O 1.644 1.640 -0.737
C 1.657 0.763 0.084
O 2.722 0.511 0.870
C 0.528 -0.188 0.371
C -0.708 0.142 -0.449
C -1.812 -0.839 -0.163
F -2.153 -0.793 1.160
Br -3.391 -0.432 -1.213
H 3.402 1.149 0.620
H 0.318 -0.153 1.440
H 0.890 -1.197 0.162
H -1.061 1.148 -0.223
H -0.479 0.114 -1.513
H -1.556 -1.867 -0.407

**O=C(O)CC[C@@H](F)[C@@H]1CO1**

{"conformer": "1", "shape": "O1-C2-O3-H11 1°; O1-C2-C4-C5 -4°; C2-C4-C5-C6 -68°; C4-C5-C6-F7 -178°; C5-C6-C8-C9 151°", "relative_energy_kj_per_mol": 0.0}
{"conformer": "2", "shape": "O1-C2-O3-H11 0°; O1-C2-C4-C5 2°; C2-C4-C5-C6 69°; C4-C5-C6-F7 57°; C5-C6-C8-C9 147°", "relative_energy_kj_per_mol": 0.2}
{"conformer": "3", "shape": "O1-C2-O3-H11 -2°; O1-C2-C4-C5 18°; C2-C4-C5-C6 82°; C4-C5-C6-F7 178°; C5-C6-C8-C9 150°", "relative_energy_kj_per_mol": 0.9}
{"conformer": "4", "shape": "O1-C2-O3-H11 0°; O1-C2-C4-C5 7°; C2-C4-C5-C6 71°; C4-C5-C6-F7 61°; C5-C6-C8-C9 -99°", "relative_energy_kj_per_mol": 1.8}
{"conformer": "5", "shape": "O1-C2-O3-H11 -1°; O1-C2-C4-C5 -20°; C2-C4-C5-C6 -83°; C4-C5-C6-F7 -62°; C5-C6-C8-C9 -101°", "relative_energy_kj_per_mol": 2.8}

19
O=C(O)CC[C@@H](F)[C@@H]1CO1 conformer 1, 0.0 kJ/mol
O 2.198 0.698 -0.944
C 2.023 0.602 0.243
O 2.586 1.446 1.129
C 1.196 -0.447 0.931
C 0.484 -1.376 -0.041
C -0.599 -0.693 -0.850
F -1.198 -1.659 -1.658
C -1.679 -0.083 -0.007
C -2.415 1.082 -0.487
O -1.376 1.225 0.489
H 3.098 2.081 0.613
H 0.501 0.065 1.596
H 1.871 -1.016 1.572
H 0.024 -2.194 0.516
H 1.203 -1.809 -0.735
H -0.174 0.070 -1.501
H -2.152 -0.742 0.714
H -3.412 1.270 -0.115
H -2.178 1.481 -1.465

19
O=C(O)CC[C@@H](F)[C@@H]1CO1 conformer 2, 0.2 kJ/mol
O -0.066 2.475 0.085
C -0.225 2.183 -1.072
O -0.768 3.032 -1.967
C 0.145 0.874 -1.712
C 0.722 -0.134 -0.732
C -0.300 -0.659 0.250
F -1.359 -1.230 -0.464
C 0.265 -1.726 1.139
C -0.188 -1.865 2.518
O 1.063 -1.238 2.215
H -0.970 3.843 -1.484
H 0.858 1.097 -2.507
H -0.744 0.479 -2.205
H 1.533 0.313 -0.158
H 1.129 -0.978 -1.291
H -0.708 0.149 0.857
H 0.670 -2.594 0.629
H -0.107 -2.825 3.010
H -0.954 -1.196 2.889

19
O=C(O)CC[C@@H](F)[C@@H]1CO1 conformer 3, 0.9 kJ/mol
O 2.006 0.080 -1.126
C 0.957 -0.111 -1.685
O 0.612 0.518 -2.822
C -0.098 -1.097 -1.259
C 0.046 -1.547 0.189
C -0.552 -0.564 1.174
F -0.398 -1.090 2.455
C 0.082 0.796 1.160
C -0.711 1.971 1.502
O -0.422 1.658 0.134
H 1.338 1.119 -3.031
H -1.076 -0.663 -1.461
H 0.006 -1.953 -1.928
H -0.463 -2.500 0.328
H 1.099 -1.691 0.427
H -1.624 -0.447 0.995
H 1.158 0.823 1.283
H -0.212 2.854 1.877
H -1.747 1.844 1.789

19
O=C(O)CC[C@@H](F)[C@@H]1CO1 conformer 4, 1.8 kJ/mol
O -1.483 -1.957 1.203
C -2.015 -1.547 0.204
O -2.946 -2.253 -0.465
C -1.757 -0.215 -0.445
C -0.607 0.536 0.202
C 0.741 -0.085 -0.103
F 0.935 -0.063 -1.481
C 1.854 0.666 0.569
C 2.666 1.643 -0.150
O 3.178 0.344 0.174
H -3.059 -3.082 0.019
H -2.684 0.356 -0.380
H -1.573 -0.380 -1.507
H -0.743 0.558 1.284
H -0.596 1.566 -0.158
H 0.768 -1.132 0.202
H 1.719 0.784 1.640
H 3.120 2.460 0.395
H 2.481 1.801 -1.203